Reaction enthalpies from bond strengths, calculated (gas phase, 298.15 K, bond dissociation enthalpies in kcal/mol, ±0.5 kcal/mol):

CCCOC(=O)CN + OO (hydrogen peroxide) -> O (water) + NCC(=O)OCCCO; broken H-C in CCCOC(=O)CN 101.8, O-O in OO (hydrogen peroxide) 50.1; formed H-O in O (water) 118.6, C-O in NCC(=O)OCCCO 94.7; ΔH 151.9 - 213.3 = -61.4 kcal/mol